# Effects of one substituent, computed (isolated molecules, 298.15 K, ±0.03 eV)

## Bond dissociation enthalpy

{"substituent": "methoxy", "molecule": "COCC(=O)OC(C)CCc1ccccc1", "product": "CO[CH]C(=O)OC(C)CCc1ccccc1 + [H]", "bond_dissociation_enthalpy_ev": 3.815}
{"substituent": "dimethylphosphino", "molecule": "CC(CCc1ccccc1)OC(=O)CP(C)C", "product": "CC(CCc1ccccc1)OC(=O)[CH]P(C)C + [H]", "bond_dissociation_enthalpy_ev": 4.052}
{"substituent": "2-hydroxyethyl", "molecule": "CC(CCc1ccccc1)OC(=O)CCCO", "product": "CC(CCc1ccccc1)OC(=O)[CH]CCO + [H]", "bond_dissociation_enthalpy_ev": 4.141}
{"substituent": "2-oxopropyl", "molecule": "CC(=O)CCC(=O)OC(C)CCc1ccccc1", "product": "CC(=O)C[CH]C(=O)OC(C)CCc1ccccc1 + [H]", "bond_dissociation_enthalpy_ev": 4.223}
{"substituent": "difluoromethyl", "molecule": "CC(CCc1ccccc1)OC(=O)CC(F)F", "product": "CC(CCc1ccccc1)OC(=O)[CH]C(F)F + [H]", "bond_dissociation_enthalpy_ev": 4.293}

## Hydrolysis of the C(=O)-N bond with O

{"substituent": "H", "molecule": "CC(=O)Nc1cccc(Cl)c1", "product": "CC(=O)O + Nc1cccc(Cl)c1", "reaction_enthalpy_ev": 0.037}
{"substituent": "ethyl", "molecule": "CCCC(=O)Nc1cccc(Cl)c1", "product": "CCCC(=O)O + Nc1cccc(Cl)c1", "reaction_enthalpy_ev": 0.055}
{"substituent": "acetoxy", "molecule": "CC(=O)OCC(=O)Nc1cccc(Cl)c1", "product": "CC(=O)OCC(=O)O + Nc1cccc(Cl)c1", "reaction_enthalpy_ev": 0.132}
{"substituent": "cyano", "molecule": "N#CCC(=O)Nc1cccc(Cl)c1", "product": "N#CCC(=O)O + Nc1cccc(Cl)c1", "reaction_enthalpy_ev": 0.205}
{"substituent": "nitro", "molecule": "O=C(C[N+](=O)[O-])Nc1cccc(Cl)c1", "product": "Nc1cccc(Cl)c1 + O=C(O)C[N+](=O)[O-]", "reaction_enthalpy_ev": 0.206}

## Proton affinity

{"substituent": "allyl", "molecule": "C=CCCSSCOc1ccccc1", "product": "C=CCCS[SH+]COc1ccccc1", "proton_affinity_ev": 8.347}
{"substituent": "H", "molecule": "CSSCOc1ccccc1", "product": "CS[SH+]COc1ccccc1", "proton_affinity_ev": 8.379}
{"substituent": "phenoxy", "molecule": "c1ccc(OCSSCOc2ccccc2)cc1", "product": "c1ccc(OCS[SH+]COc2ccccc2)cc1", "proton_affinity_ev": 8.400}
{"substituent": "4-chlorophenyl", "molecule": "Clc1ccc(CSSCOc2ccccc2)cc1", "product": "Clc1ccc(CS[SH+]COc2ccccc2)cc1", "proton_affinity_ev": 8.441}
{"substituent": "hydroxymethyl", "molecule": "OCCSSCOc1ccccc1", "product": "OCCS[SH+]COc1ccccc1", "proton_affinity_ev": 8.467}